A molecule relaxed and distorted: calculated positions (Å); atoms in the order of the SMILES, hydrogens last

# [SiH3][C@@H]1C[C@H]1/C=C/Br

4295 meV higher:
Positions:
Si1 -1.663 1.577 -1.098
C2 -0.771 0.006 -0.317
C3 -0.657 -0.180 1.257
C4 0.584 0.369 0.479
C5 1.558 -0.647 0.492
C6 1.764 -1.614 -0.537
Br7 3.426 -2.690 -0.479
H8 -3.342 1.097 -0.908
H9 -1.558 2.598 -0.229
H10 -1.374 1.629 -2.242
H11 -0.931 -0.948 -0.804
H12 -1.242 0.858 1.960
H13 -0.811 -1.164 1.702
H14 0.794 1.476 0.610
H15 2.246 -0.598 1.328
H16 1.081 -1.590 -1.405

Relaxed:
Positions:
Si1 -1.689 1.424 -0.988
C2 -0.767 0.020 -0.215
C3 -0.713 -0.083 1.297
C4 0.520 0.297 0.528
C5 1.663 -0.643 0.480
C6 1.853 -1.527 -0.494
Br7 3.301 -2.731 -0.495
H8 -3.138 1.144 -1.032
H9 -1.457 2.625 -0.156
H10 -1.217 1.689 -2.362
H11 -0.809 -0.936 -0.722
H12 -1.201 0.682 1.884
H13 -0.739 -1.076 1.720
H14 0.808 1.338 0.612
H15 2.375 -0.593 1.295
H16 1.211 -1.632 -1.355